# Conformers, calculated (isolated molecules, atoms numbered as in the SMILES, hydrogens last, from a machine-learned potential, ±0.4 kJ/mol)

## C=COC(=O)CC1CCC1

conformer	shape	relative energy (kJ/mol)
1	C1-C2-O3-C4 -179°; C2-O3-C4-O5 0°; O3-C4-C6-C7 177°; C4-C6-C7-C8 -175°	0.0
2	C1-C2-O3-C4 179°; C2-O3-C4-O5 -1°; O3-C4-C6-C7 -95°; C4-C6-C7-C8 174°	1.8
3	C1-C2-O3-C4 177°; C2-O3-C4-O5 1°; O3-C4-C6-C7 83°; C4-C6-C7-C8 -70°	1.9
4	C1-C2-O3-C4 178°; C2-O3-C4-O5 0°; O3-C4-C6-C7 -177°; C4-C6-C7-C8 74°	3.1
5	C1-C2-O3-C4 -177°; C2-O3-C4-O5 -1°; O3-C4-C6-C7 -97°; C4-C6-C7-C8 -56°	3.5

## COC(=O)c1cc(Cl)cc(/C=N/c2nnns2)n1

conformer	shape	relative energy (kJ/mol)
1	C1-O2-C3-O4 0°; O2-C3-C5-C6 -179°; C9-C10-C11-N12 -1°; C11-N12-C13-N14 -33°	0.0
2	C1-O2-C3-O4 0°; O2-C3-C5-C6 -1°; C9-C10-C11-N12 -2°; C11-N12-C13-N14 -35°	5.4
3	C1-O2-C3-O4 0°; O2-C3-C5-C6 -179°; C9-C10-C11-N12 180°; C11-N12-C13-N14 33°	15.9
4	C1-O2-C3-O4 0°; O2-C3-C5-C6 180°; C9-C10-C11-N12 -177°; C11-N12-C13-N14 -6°	17.1

## COC(=O)c1cc(Cl)cc(/C=N\c2nnns2)n1

conformer	shape	relative energy (kJ/mol)
1	C1-O2-C3-O4 2°; O2-C3-C5-C6 179°; C9-C10-C11-N12 -171°; C11-N12-C13-N14 83°	0.0
2	C1-O2-C3-O4 1°; O2-C3-C5-C6 -8°; C9-C10-C11-N12 156°; C11-N12-C13-N14 -72°	11.2

## FC(F)(F)O[C@H]1CCC=C1c1ccccc1

conformer	shape	relative energy (kJ/mol)
1	F1-C2-O5-C6 63°; C2-O5-C6-C7 93°; C9-C10-C11-C12 162°	0.0
2	F1-C2-O5-C6 -176°; C2-O5-C6-C7 94°; C9-C10-C11-C12 139°	6.7
3	F1-C2-O5-C6 49°; C2-O5-C6-C7 -74°; C9-C10-C11-C12 -8°	8.1
4	F1-C2-O5-C6 168°; C2-O5-C6-C7 -73°; C9-C10-C11-C12 178°	8.3

## Cl[C@H]1CCCc2n[nH]nc2CC1

conformer	shape	relative energy (kJ/mol)
1	differs in other angles	0.0
2	differs in other angles	1.6
3	differs in other angles	7.4
4	differs in other angles	9.5
5	differs in other angles	24.4

## NC/N=C/CC(N)=O

conformer	shape	relative energy (kJ/mol)
1	H9-N1-C2-N3 59°; N1-C2-N3-C4 122°; N3-C4-C5-C6 10°; C4-C5-C6-N7 -18°; C5-C6-N7-H16 177°; hydrogen bond N7-H···N3 1.98 Å	0.0
2	H9-N1-C2-N3 61°; N1-C2-N3-C4 -124°; N3-C4-C5-C6 -129°; C4-C5-C6-N7 133°; C5-C6-N7-H16 180°	7.0
3	H9-N1-C2-N3 179°; N1-C2-N3-C4 -119°; N3-C4-C5-C6 12°; C4-C5-C6-N7 -21°; C5-C6-N7-H16 177°; hydrogen bond N7-H···N3 1.98 Å	10.0